Effects of one substituent (computed, isolated molecules, 298.15 K, machine-learned potential, ±0.5 kcal/mol)

Bond dissociation enthalpy:

substituent	molecule	product	bond dissociation enthalpy (kcal/mol)
4-aminophenyl	COC(=O)C(=O)CCC(=O)c1ccc(N)cc1	COC(=O)C(=O)C[CH]C(=O)c1ccc(N)cc1 + [H]	94.1
2-hydroxyethyl	COC(=O)C(=O)CCC(=O)CCO	COC(=O)C(=O)C[CH]C(=O)CCO + [H]	93.8
dimethylphosphino	COC(=O)C(=O)CCC(=O)P(C)C	COC(=O)C(=O)C[CH]C(=O)P(C)C + [H]	93.6
H	COC(=O)C(=O)CCC=O	COC(=O)C(=O)C[CH]C=O + [H]	92.6
phenoxy	COC(=O)C(=O)CCC(=O)Oc1ccccc1	COC(=O)C(=O)C[CH]C(=O)Oc1ccccc1 + [H]	96.7
silyl	COC(=O)C(=O)CCC(=O)[SiH3]	COC(=O)C(=O)C[CH]C(=O)[SiH3] + [H]	92.2
2-furyl	COC(=O)C(=O)CCC(=O)c1ccco1	COC(=O)C(=O)C[CH]C(=O)c1ccco1 + [H]	91.6

substituent	molecule	product	bond dissociation enthalpy (kcal/mol)
mercapto	CC(=O)NCNC(=O)C(N)S	[CH2]NC(C)=O + [NH]C(=O)C(N)S	96.3
bromo	CC(=O)NCNC(=O)C(N)Br	[CH2]NC(C)=O + [NH]C(=O)C(N)Br	94.3
phenoxy	CC(=O)NCNC(=O)C(N)Oc1ccccc1	[CH2]NC(C)=O + [NH]C(=O)C(N)Oc1ccccc1	95.5
trifluoromethyl	CC(=O)NCNC(=O)C(N)C(F)(F)F	[CH2]NC(C)=O + [NH]C(=O)C(N)C(F)(F)F	96.1
cyano	CC(=O)NCNC(=O)C(N)C#N	[CH2]NC(C)=O + N#CC(N)C([NH])=O	96.5
methoxy	COC(N)C(=O)NCNC(C)=O	COC(N)C([NH])=O + [CH2]NC(C)=O	96.7
ethyl	CCC(N)C(=O)NCNC(C)=O	CCC(N)C([NH])=O + [CH2]NC(C)=O	95.2
acetamido	CC(=O)NCNC(=O)C(N)NC(C)=O	[CH2]NC(C)=O + CC(=O)NC(N)C([NH])=O	96.1
methylsulfonyl	CC(=O)NCNC(=O)C(N)S(C)(=O)=O	[CH2]NC(C)=O + CS(=O)(=O)C(N)C([NH])=O	97.3
hydroxymethyl	CC(=O)NCNC(=O)C(N)CO	[CH2]NC(C)=O + [NH]C(=O)C(N)CO	96.4
methyl	CC(=O)NCNC(=O)C(C)N	[CH2]NC(C)=O + CC(N)C([NH])=O	95.6
methylthio	CSC(N)C(=O)NCNC(C)=O	CSC(N)C([NH])=O + [CH2]NC(C)=O	92.6
methoxycarbonyl	COC(=O)C(N)C(=O)NCNC(C)=O	COC(=O)C(N)C([NH])=O + [CH2]NC(C)=O	96.5
tert-butyl	CC(=O)NCNC(=O)C(N)C(C)(C)C	[CH2]NC(C)=O + CC(C)(C)C(N)C([NH])=O	95.2
H	CC(=O)NCNC(=O)CN	[CH2]NC(C)=O + [NH]C(=O)CN	95.0
dimethylamino	CC(=O)NCNC(=O)C(N)N(C)C	[CH2]NC(C)=O + CN(C)C(N)C([NH])=O	97.0
ethynyl	C#CC(N)C(=O)NCNC(C)=O	C#CC(N)C([NH])=O + [CH2]NC(C)=O	95.1
nitro	CC(=O)NCNC(=O)C(N)[N+](=O)[O-]	[CH2]NC(C)=O + [NH]C(=O)C(N)[N+](=O)[O-]	96.0
aminomethyl	CC(=O)NCNC(=O)C(N)CN	[CH2]NC(C)=O + [NH]C(=O)C(N)CN	96.3
benzyl	CC(=O)NCNC(=O)C(N)Cc1ccccc1	[CH2]NC(C)=O + [NH]C(=O)C(N)Cc1ccccc1	95.9
acetoxy	CC(=O)NCNC(=O)C(N)OC(C)=O	[CH2]NC(C)=O + CC(=O)OC(N)C([NH])=O	98.0
fluoro	CC(=O)NCNC(=O)C(N)F	[CH2]NC(C)=O + [NH]C(=O)C(N)F	95.0
carboxy	CC(=O)NCNC(=O)C(N)C(=O)O	[CH2]NC(C)=O + [NH]C(=O)C(N)C(=O)O	96.2
amino	CC(=O)NCNC(=O)C(N)N	[CH2]NC(C)=O + [NH]C(=O)C(N)N	96.9
carbamoyl	CC(=O)NCNC(=O)C(N)C(N)=O	[CH2]NC(C)=O + [NH]C(=O)C(N)C(N)=O	95.3
chloro	CC(=O)NCNC(=O)C(N)Cl	[CH2]NC(C)=O + [NH]C(=O)C(N)Cl	95.7
vinyl	C=CC(N)C(=O)NCNC(C)=O	C=CC(N)C([NH])=O + [CH2]NC(C)=O	96.4
acetyl	CC(=O)NCNC(=O)C(N)C(C)=O	[CH2]NC(C)=O + CC(=O)C(N)C([NH])=O	96.2
formyl	CC(=O)NCNC(=O)C(N)C=O	[CH2]NC(C)=O + [NH]C(=O)C(N)C=O	98.4
phenyl	CC(=O)NCNC(=O)C(N)c1ccccc1	[CH2]NC(C)=O + [NH]C(=O)C(N)c1ccccc1	94.9
hydroxy	CC(=O)NCNC(=O)C(N)O	[CH2]NC(C)=O + [NH]C(=O)C(N)O	97.3
isopropyl	CC(=O)NCNC(=O)C(N)C(C)C	[CH2]NC(C)=O + CC(C)C(N)C([NH])=O	95.4
cyclopropyl	CC(=O)NCNC(=O)C(N)C1CC1	[CH2]NC(C)=O + [NH]C(=O)C(N)C1CC1	96.0

Deprotonation enthalpy:

substituent	molecule	product	deprotonation enthalpy (kcal/mol)
hydroxy	O=C(O)c1cc(O)[nH]n1	O=C(O)c1cc(O)[n-]n1	328.7
methylthio	CSc1cc(C(=O)O)n[nH]1	CSc1cc(C(=O)O)n[n-]1	329.8
methylsulfonyl	CS(=O)(=O)c1cc(C(=O)O)n[nH]1	CS(=O)(=O)c1cc(C(=O)O)n[n-]1	316.9
H	O=C(O)c1cc[nH]n1	O=C(O)c1cc[n-]n1	333.4
tert-butyl	CC(C)(C)c1cc(C(=O)O)n[nH]1	CC(C)(C)c1cc(C(=O)O)n[n-]1	333.0
chloro	O=C(O)c1cc(Cl)[nH]n1	O=C(O)c1cc(Cl)[n-]n1	323.9
aminomethyl	NCc1cc(C(=O)O)n[nH]1	NCc1cc(C(=O)O)n[n-]1	332.9
ethyl	CCc1cc(C(=O)O)n[nH]1	CCc1cc(C(=O)O)n[n-]1	334.1
hydroxymethyl	O=C(O)c1cc(CO)[nH]n1	O=C(O)c1cc(CO)[n-]n1	327.8
ethynyl	C#Cc1cc(C(=O)O)n[nH]1	C#Cc1cc(C(=O)O)n[n-]1	327.0
methoxycarbonyl	COC(=O)c1cc(C(=O)O)n[nH]1	COC(=O)c1cc(C(=O)O)n[n-]1	327.0
cyclopropyl	O=C(O)c1cc(C2CC2)[nH]n1	O=C(O)c1cc(C2CC2)[n-]n1	334.4
methyl	Cc1cc(C(=O)O)n[nH]1	Cc1cc(C(=O)O)n[n-]1	334.8
phenyl	O=C(O)c1cc(-c2ccccc2)[nH]n1	O=C(O)c1cc(-c2ccccc2)[n-]n1	328.1
bromo	O=C(O)c1cc(Br)[nH]n1	O=C(O)c1cc(Br)[n-]n1	323.5
carbamoyl	NC(=O)c1cc(C(=O)O)n[nH]1	NC(=O)c1cc(C(=O)O)n[n-]1	323.1
methoxy	COc1cc(C(=O)O)n[nH]1	COc1cc(C(=O)O)n[n-]1	331.6